**Tautomers (computed, isolated molecules, 298.15 K, from a machine-learned potential, ±2 kJ/mol)**

tautomer A: tautomer B; ΔH (A to B) (kJ/mol); ΔG (A to B) (kJ/mol)
COCNC(CN)C(=O)O: COCNC(CN)=C(O)O; 93.5; 87.5
Oc1cc(Cc2ccccc2)c(Cl)o1: O=C1CC(Cc2ccccc2)=C(Cl)O1; -52.4; -50.4